Deprotonation enthalpies (calculated, gas phase, 298.15 K, from a machine-learned potential, ±0.5 kcal/mol):

N#CCCCCCCc1ccccc1

ion formed: atom, deprotonation enthalpy (kcal/mol)
- N#C[CH-]CCCCCc1ccccc1: C, 372.8

CC=C=CB(O)O

- CC=C=CB([O-])O: O, 356.8

Nc1cc([N+](=O)[O-])cc(Cc2ccccc2)n1

- [NH-]c1cc([N+](=O)[O-])cc(Cc2ccccc2)n1: N, 346.3

N#Cc1ccc(C=CCC=O)cc1

- N#Cc1ccc(C=C[CH-]C=O)cc1: C, 330.1

O=C(Oc1nnsn1)C1CC(S)NCS1

- O=C(Oc1nnsn1)[C-]1CC(S)NCS1: C, 338.5
- O=C(Oc1nnsn1)C1CC([S-])NCS1: S, 340.9

Fc1cccc(NCC2CC2)c1

- Fc1cccc([N-]CC2CC2)c1: N, 357.6

[N-]=[N+]=NC(=O)CCCCC(N)=O

- [N-]=[N+]=NC(=O)[CH-]CCCC(N)=O: C, 340.3
- [N-]=[N+]=NC(=O)CCCCC([NH-])=O: N, 354.1
- [N-]=[N+]=NC(=O)CCC[CH-]C(N)=O: C, 366.1

N#Cc1ccc(CC(=N)O)cc1

- N#Cc1ccc(CC(=N)[O-])cc1: O, 337.3

Nc1ncnc(Cl)c1N

- [NH-]c1ncnc(Cl)c1N: N, 344.4
- [NH-]c1c(N)ncnc1Cl: N, 349.0

COC1CCOC1=O

- CO[C-]1CCOC1=O: C, 370.1